Vibrations (calculated, gas phase, harmonic)

**NC[P@@H]c1ccc(N)cc1, C7H11N2P**

Harmonic vibrations (cm^-1): 43, 67, 111, 165, 229, 285, 294, 304, 350, 391, 409, 414, 518, 606, 626, 647, 650, 712, 739, 830, 833, 844, 860, 893, 930, 956, 976, 1032, 1090, 1106, 1131, 1138, 1145, 1204, 1298, 1310, 1310, 1354, 1388, 1453, 1461, 1540, 1617, 1648, 1664, 1670, 2389, 3043, 3094, 3165, 3167, 3181, 3185, 3488, 3571, 3573, 3674
Zero-point energy: 4.697 eV
Entropy at 298.15 K (vibrations below 60 cm^-1 counted as 60): 420.5 J/(mol K)
Rotational constants (GHz): 2.496, 0.622, 0.581

**NC[P@@H]c1ccccc1, C7H10NP**

Harmonic vibrations (cm^-1): 35, 77, 120, 216, 251, 290, 349, 401, 408, 494, 626, 629, 696, 708, 725, 760, 858, 865, 890, 926, 932, 990, 1008, 1016, 1047, 1097, 1108, 1130, 1140, 1174, 1204, 1298, 1307, 1352, 1388, 1461, 1470, 1518, 1618, 1636, 1665, 2392, 3045, 3096, 3169, 3176, 3188, 3196, 3208, 3491, 3575
Zero-point energy: 4.242 eV
Entropy at 298.15 K (vibrations below 60 cm^-1 counted as 60): 393.9 J/(mol K)
Rotational constants (GHz): 2.591, 0.894, 0.832

**N[P@@H]CC1CCC1, C5H12NP**

Harmonic vibrations (cm^-1): 55, 109, 146, 175, 253, 322, 374, 404, 505, 605, 694, 744, 788, 790, 838, 872, 909, 932, 940, 973, 986, 1041, 1060, 1103, 1131, 1197, 1211, 1256, 1258, 1266, 1270, 1283, 1311, 1380, 1449, 1482, 1491, 1517, 1610, 2337, 3017, 3046, 3050, 3056, 3068, 3074, 3108, 3115, 3131, 3556, 3661
Zero-point energy: 4.522 eV
Entropy at 298.15 K (vibrations below 60 cm^-1 counted as 60): 377.0 J/(mol K)
Rotational constants (GHz): 4.823, 1.116, 1.065

**N[P@@H]Cc1ccccc1, C7H10NP**

Harmonic vibrations (cm^-1): 54, 86, 116, 221, 310, 321, 351, 412, 482, 508, 561, 628, 661, 711, 731, 776, 827, 834, 859, 890, 925, 986, 987, 1004, 1018, 1050, 1072, 1098, 1154, 1174, 1199, 1216, 1250, 1332, 1361, 1459, 1486, 1531, 1608, 1629, 1651, 2390, 3040, 3096, 3170, 3171, 3187, 3195, 3208, 3530, 3657
Zero-point energy: 4.226 eV
Entropy at 298.15 K (vibrations below 60 cm^-1 counted as 60): 390.8 J/(mol K)
Rotational constants (GHz): 2.904, 0.857, 0.782

**Nc1ccc(C[P@@H]C(F)F)cc1, C8H10F2NP**

Harmonic vibrations (cm^-1): 32, 53, 62, 95, 132, 201, 274, 294, 312, 344, 372, 399, 416, 479, 530, 554, 628, 648, 662, 694, 729, 762, 797, 831, 842, 858, 890, 950, 953, 971, 1033, 1086, 1090, 1116, 1143, 1171, 1200, 1225, 1267, 1307, 1332, 1338, 1359, 1381, 1460, 1473, 1558, 1632, 1658, 1675, 2405, 3048, 3100, 3102, 3164, 3170, 3182, 3186, 3567, 3670
Zero-point energy: 4.579 eV
Entropy at 298.15 K (vibrations below 60 cm^-1 counted as 60): 457.0 J/(mol K)
Rotational constants (GHz): 1.489, 0.434, 0.397

**Nc1ccc([P@@H]CC2CCC2)cc1, C11H16NP**

Harmonic vibrations (cm^-1): 22, 45, 57, 104, 125, 158, 220, 232, 286, 312, 357, 382, 391, 407, 413, 518, 601, 613, 646, 649, 679, 724, 746, 786, 791, 830, 832, 844, 865, 908, 923, 938, 954, 966, 974, 987, 1032, 1050, 1090, 1091, 1132, 1135, 1144, 1195, 1203, 1212, 1249, 1255, 1263, 1268, 1282, 1304, 1308, 1309, 1354, 1385, 1453, 1453, 1480, 1490, 1516, 1540, 1618, 1648, 1669, 2397, 3017, 3044, 3049, 3056, 3067, 3069, 3108, 3113, 3130, 3162, 3166, 3179, 3184, 3569, 3672
Zero-point energy: 6.720 eV
Entropy at 298.15 K (vibrations below 60 cm^-1 counted as 60): 475.9 J/(mol K)
Rotational constants (GHz): 1.145, 0.394, 0.339